## Computed bonds broken and formed (isolated molecules, 298.15 K, bond dissociation enthalpies in kJ/mol, machine-learned potential, ±3 kJ/mol)

C[Si](C)(C)C1CCC=C1c1ccc([N+](=O)[O-])cc1 + methane (C) -> CC1=CCCC1[Si](C)(C)C + nitrobenzene (O=[N+]([O-])c1ccccc1)
Broken: C-C in C[Si](C)(C)C1CCC=C1c1ccc([N+](=O)[O-])cc1 509.1, C-H in methane (C) 438.0
Formed: C-C in CC1=CCCC1[Si](C)(C)C 438.0, C-H in nitrobenzene (O=[N+]([O-])c1ccccc1) 474.3
ΔH = 947.1 - 912.3 = 34.8 kJ/mol

Cc1ccc(C2CCC=C2C(F)(F)F)cc1 + chlorine (ClCl) -> FC(F)(F)C1=CCCC1Cl + Cc1ccc(Cl)cc1
Broken: C-C in Cc1ccc(C2CCC=C2C(F)(F)F)cc1 371.1, Cl-Cl in chlorine (ClCl) 242.0
Formed: C-Cl in FC(F)(F)C1=CCCC1Cl 294.1, C-Cl in Cc1ccc(Cl)cc1 406.8
ΔH = 613.1 - 700.9 = -87.8 kJ/mol